Computed enthalpies of isomers (gas phase, 298.15 K)

C11H19NO2 (±0.2 kcal/mol):

| isomer | relative enthalpy (kcal/mol) |
| --- | --- |
| C=C[C@H]1CCCN[C@@]2(OC)CCO[C@H]12 | 2.5 |
| C=C[C@H]1CCCN[C@@]2(OC)CCO[C@@H]12 | 0.2 |
| C=C[C@H]1CCCN[C@]2(OC)CCO[C@H]12 | 0.0 |
| C=C[C@H]1CCCN[C@]2(OC)CCO[C@@H]12 | 3.0 |

C10H15NO4 (±0.7 kcal/mol):

| isomer | relative enthalpy (kcal/mol) |
| --- | --- |
| COC(=O)[C@H]1CCC(=O)[C@H](NC(C)=O)C1 | 22.8 |
| COC(=O)[C@H]1C(=O)NC(=O)[C@@H]1C(C)(C)C | 13.2 |
| COC(=O)[C@H]1C[C@@H](NC(C)=O)CCC1=O | 26.4 |
| CC(=O)N[C@H]1CCC(=O)[C@@H](OC(C)=O)C1 | 22.4 |
| CC(=O)N[C@H]1C[C@H](OC(C)=O)CCC1=O | 18.1 |
| COC(=O)[C@H](CC=O)C(=O)NCC1CC1 | 57.1 |
| CC(C)(C)[C@H]1C(=O)NC(=O)[C@@H]1CC(=O)O | 0.0 |
| C#C[C@]1(OC=C)N[C@](CO)(OC)CCO1 | 130.2 |

C13H18N2O (±0.3 kcal/mol):

| isomer | relative enthalpy (kcal/mol) |
| --- | --- |
| C=C[C@H](COC)N/C=C/c1ccc(N)cc1 | 0.7 |
| C=C[C@H](COC)N/C=C\c1ccc(N)cc1 | 0.0 |

C6H10O3S2 (±0.5 kcal/mol):

| isomer | relative enthalpy (kcal/mol) |
| --- | --- |
| CS/C=C\C(=O)OC[S@](C)=O | 14.5 |
| C[S@](=O)/C=C/C=C/S(C)(=O)=O | 35.5 |
| C[S@](=O)/C=C/[C@H](C=O)[S@](C)=O | 42.5 |
| CS[C@H](C=O)/C=C/S(C)(=O)=O | 16.9 |
| C=C[C@H](OC(=O)CS)[S@@](C)=O | 15.4 |
| CS[C@H]1C(=O)OC[C@@H]1[S@@](C)=O | 0.6 |
| C=C(S)CO/C=C/S(C)(=O)=O | 28.6 |
| CS[C@H](O)/C=C/C(=O)[S@](C)=O | 24.2 |
| C=CO[C@H](/C=C/S)S(C)(=O)=O | 30.9 |
| CS[C@H]1COC(=O)[C@@H]1[S@](C)=O | 0.0 |
| C[S@](=O)CC=C=CS(C)(=O)=O | 47.8 |
| C=CO[C@H](S)/C=C/S(C)(=O)=O | 31.7 |

C3H8O2Si (±0.3 kcal/mol):

| isomer | relative enthalpy (kcal/mol) |
| --- | --- |
| O=C[C@H](O)C[SiH3] | 14.4 |
| CO[C@H]1O[C@H]1[SiH3] | 46.8 |
| O/C=C(\O)C[SiH3] | 19.9 |
| COC(=O)C[SiH3] | 0.0 |

C9H14O3 (±0.2 kcal/mol):

| isomer | relative enthalpy (kcal/mol) |
| --- | --- |
| CC(=O)[C@H]1CC[C@H](O)C[C@@H]1C=O | 0.0 |
| CC(=O)[C@H]1CC[C@@H](O)C[C@@H]1C=O | 0.3 |
| CC(=O)[C@H]1CC[C@H](O)C[C@H]1C=O | 1.3 |
| CC(=O)[C@H]1CC[C@@H](O)C[C@H]1C=O | 1.5 |

C7H8BNO4 (±0.6 kcal/mol):

| isomer | relative enthalpy (kcal/mol) |
| --- | --- |
| O=[N+]([O-])c1cccc(CB(O)O)c1 | 58.3 |
| COC(=O)c1ccc(B(O)O)cn1 | 1.4 |
| COC(=O)c1cccnc1B(O)O | 0.0 |
| CC#C[C@H]1C(=O)NC(=O)[C@@H]1B(O)O | 11.4 |

C10H19BO2S2 (±0.7 kcal/mol):

| isomer | relative enthalpy (kcal/mol) |
| --- | --- |
| C=C[C@H]1CCC[C@@H](SC)C[C@H](B(O)O)S1 | 18.9 |
| C[C@H]1C[C@H]2SCSC[C@@H]2CC[C@H]1B(O)O | 0.0 |